Bond strengths, calculated (isolated molecules, 298.15 K, some bonds left out, machine-learned potential, ±2 kJ/mol):

O=C(O)C1CCCC(S)N1

bond: radicals formed | bond dissociation enthalpy (kJ/mol)
- C-S: O=C(O)C1CCC[CH]N1 + [SH] (sulfanyl radical) | 291
- C-C: O=[C]O + SC1CCC[CH]N1 | 357
- S-H: O=C(O)C1CCCC([S])N1 + [H] (hydrogen atom) | 365
- C-H: O=C(O)C1CCC[C](S)N1 + [H] (hydrogen atom) | 373
- N-H: O=C(O)C1CCCC(S)[N]1 + [H] (hydrogen atom) | 407
- C-H: O=C(O)C1C[CH]CC(S)N1 + [H] (hydrogen atom) | 417
- C-H: O=C(O)C1CC[CH]C(S)N1 + [H] (hydrogen atom) | 418
- C-H: O=C(O)C1[CH]CCC(S)N1 + [H] (hydrogen atom) | 426
- C-O: O=[C]C1CCCC(S)N1 + [OH] (hydroxyl radical) | 457
- O-H: [O]C(=O)C1CCCC(S)N1 + [H] (hydrogen atom) | 457

Cc1cc(C(F)(F)F)cc(N(COc2nnon2)B(O)O)n1

- C-H: [CH2]c1cc(C(F)(F)F)cc(N(COc2nnon2)B(O)O)n1 + [H] (hydrogen atom) | 383
- C-N: Cc1cc(C(F)(F)F)cc([N]B(O)O)n1 + [CH2]Oc1nnon1 | 396
- C-H: Cc1cc(C(F)(F)F)cc(N([CH]Oc2nnon2)B(O)O)n1 + [H] (hydrogen atom) | 412
- C-C: [CH3] (methyl radical) + OB(O)N(COc1nnon1)c1cc(C(F)(F)F)c[c]n1 | 430
- C-C: Cc1c[c]cc(N(COc2nnon2)B(O)O)n1 + F[C](F)F | 453
- C-O: Cc1cc(C(F)(F)F)cc(N(C[O])B(O)O)n1 + [c]1nnon1 | 470
- C-H: Cc1cc(C(F)(F)F)[c]c(N(COc2nnon2)B(O)O)n1 + [H] (hydrogen atom) | 479
- C-N: Cc1cc(C(F)(F)F)c[c]n1 + OB(O)[N]COc1nnon1 | 480
- C-H: Cc1[c]c(C(F)(F)F)cc(N(COc2nnon2)B(O)O)n1 + [H] (hydrogen atom) | 486
- O-H: Cc1cc(C(F)(F)F)cc(N(COc2nnon2)B([O])O)n1 + [H] (hydrogen atom) | 492
- C-F: Cc1cc([C](F)F)cc(N(COc2nnon2)B(O)O)n1 + [F] (fluorine atom) | 494
- B-N: Cc1cc(C(F)(F)F)cc([N]COc2nnon2)n1 + O[B]O | 505
- B-O: Cc1cc(C(F)(F)F)cc(N([B]O)COc2nnon2)n1 + [OH] (hydroxyl radical) | 629

CC(C)(C)c1cncnc1

- C-C: [CH3] (methyl radical) + C[C](C)c1cncnc1 | 319
- C-C: C[C](C)C (tert-butyl radical) + [c]1cncnc1 | 420
- C-H: [CH2]C(C)(C)c1cncnc1 + [H] (hydrogen atom) | 428
- C-H: CC(C)(C)c1[c]ncnc1 + [H] (hydrogen atom) | 439
- C-H: CC(C)(C)c1cn[c]nc1 + [H] (hydrogen atom) | 456

OCc1ncccc1Br

- C-H: O[CH]c1ncccc1Br + [H] (hydrogen atom) | 333
- C-Br: OCc1[c]cccn1 + [Br] (bromine atom) | 344
- C-O: [OH] (hydroxyl radical) + [CH2]c1ncccc1Br | 355
- C-C: [CH2]O + Brc1[c]nccc1 | 416
- C-H: OCc1n[c]ccc1Br + [H] (hydrogen atom) | 456
- O-H: [O]Cc1ncccc1Br + [H] (hydrogen atom) | 457
- C-H: OCc1ncc[c]c1Br + [H] (hydrogen atom) | 476
- C-H: OCc1nc[c]cc1Br + [H] (hydrogen atom) | 477

CC(C)C(O)C(=O)OCS

- C-C: C[CH]C (isopropyl radical) + O=C([CH]O)OCS | 313
- C-S: [CH2]OC(=O)C(O)C(C)C + [SH] (sulfanyl radical) | 314
- C-H: CC(C)[C](O)C(=O)OCS + [H] (hydrogen atom) | 349
- C-O: CC(C)C(O)C([O])=O + [CH2]S | 359
- S-H: CC(C)C(O)C(=O)OC[S] + [H] (hydrogen atom) | 368
- C-C: [CH3] (methyl radical) + C[CH]C(O)C(=O)OCS | 377
- C-O: CC(C)[CH]C(=O)OCS + [OH] (hydroxyl radical) | 379
- C-C: CC(C)[CH]O + O=[C]OCS | 385
- C-H: CC(C)C(O)C(=O)O[CH]S + [H] (hydrogen atom) | 408
- C-H: C[C](C)C(O)C(=O)OCS + [H] (hydrogen atom) | 408
- C-O: CC(C)C(O)[C]=O + [O]CS | 423
- C-H: [CH2]C(C)C(O)C(=O)OCS + [H] (hydrogen atom) | 428
- O-H: CC(C)C([O])C(=O)OCS + [H] (hydrogen atom) | 462

OC1CCN(C2CC2)C1

- C-N: OC1CC[N]C1 + [CH]1CC1 | 376
- C-H: OC1[CH]N(C2CC2)CC1 + [H] (hydrogen atom) | 379
- C-H: OC1C[CH]N(C2CC2)C1 + [H] (hydrogen atom) | 383
- C-O: [OH] (hydroxyl radical) + [CH]1CCN(C2CC2)C1 | 397
- C-H: O[C]1CCN(C2CC2)C1 + [H] (hydrogen atom) | 403
- C-H: OC1[CH]CN(C2CC2)C1 + [H] (hydrogen atom) | 412
- C-H: OC1CCN([C]2CC2)C1 + [H] (hydrogen atom) | 419
- O-H: [O]C1CCN(C2CC2)C1 + [H] (hydrogen atom) | 445
- C-H: OC1CCN(C2[CH]C2)C1 + [H] (hydrogen atom) | 458

CC(=O)CCC(=O)C(=O)CC(C)=O

- C-C: CC(=O)CC[C]=O + CC(=O)C[C]=O | 316
- C-C: [CH2]C(=O)C(=O)CCC(C)=O + C[C]=O (acetyl radical) | 316
- C-C: CC(=O)CCC(=O)[C]=O + [CH2]C(C)=O | 325
- C-C: [CH2]C(C)=O + [CH2]C(=O)C(=O)CC(C)=O | 328
- C-C: C[C]=O (acetyl radical) + [CH2]CC(=O)C(=O)CC(C)=O | 353
- C-C: [CH2]CC(C)=O + CC(=O)CC(=O)[C]=O | 354
- C-C: [CH3] (methyl radical) + CC(=O)CC(=O)C(=O)CC[C]=O | 356
- C-C: CC(=O)CCC(=O)C(=O)C[C]=O + [CH3] (methyl radical) | 356
- C-H: CC(=O)C[CH]C(=O)C(=O)CC(C)=O + [H] (hydrogen atom) | 379
- C-H: CC(=O)[CH]C(=O)C(=O)CCC(C)=O + [H] (hydrogen atom) | 382
- C-H: CC(=O)[CH]CC(=O)C(=O)CC(C)=O + [H] (hydrogen atom) | 389
- C-H: [CH2]C(=O)CCC(=O)C(=O)CC(C)=O + [H] (hydrogen atom) | 401
- C-H: [CH2]C(=O)CC(=O)C(=O)CCC(C)=O + [H] (hydrogen atom) | 403

CC(=O)NC1CCCC1S

- C-S: CC(=O)NC1[CH]CCC1 + [SH] (sulfanyl radical) | 306
- S-H: CC(=O)NC1CCCC1[S] + [H] (hydrogen atom) | 368
- C-C: [CH3] (methyl radical) + O=[C]NC1CCCC1S | 370
- C-H: CC(=O)N[C]1CCCC1S + [H] (hydrogen atom) | 378
- C-H: CC(=O)NC1CCC[C]1S + [H] (hydrogen atom) | 379
- C-N: CC([NH])=O + SC1[CH]CCC1 | 393
- C-H: CC(=O)NC1CC[CH]C1S + [H] (hydrogen atom) | 401
- C-H: CC(=O)NC1C[CH]CC1S + [H] (hydrogen atom) | 403
- C-N: C[C]=O (acetyl radical) + [NH]C1CCCC1S | 405
- C-H: CC(=O)NC1[CH]CCC1S + [H] (hydrogen atom) | 408
- C-H: [CH2]C(=O)NC1CCCC1S + [H] (hydrogen atom) | 412
- N-H: CC(=O)[N]C1CCCC1S + [H] (hydrogen atom) | 447